Enthalpies of homolysis, calculated (gas phase, 298.15 K, from a machine-learned potential, ±2 kJ/mol):

NC(=O)CC=NCS

bond: radicals formed | enthalpy of homolysis (kJ/mol)
C-S: [CH2]N=CCC(N)=O + [SH] | 261
C-N: [N]=CCC(N)=O + [CH2]S | 294
C-C: N[C]=O + [CH2]C=NCS | 320
C-H: NC(=O)CC=N[CH]S + [H] | 346
C-H: NC(=O)[CH]C=NCS + [H] | 359
S-H: NC(=O)CC=NC[S] + [H] | 365
C-C: [CH2]C(N)=O + [CH]=NCS | 371
C-H: NC(=O)C[C]=NCS + [H] | 408
C-N: [NH2] + O=[C]CC=NCS | 421
N-H: [NH]C(=O)CC=NCS + [H] | 476

NC(=O)CC=NCc1ccccc1

C-N: [N]=CCC(N)=O + [CH2]c1ccccc1 | 270
C-C: N[C]=O + [CH2]C=NCc1ccccc1 | 325
C-H: NC(=O)CC=N[CH]c1ccccc1 + [H] | 331
C-H: NC(=O)[CH]C=NCc1ccccc1 + [H] | 360
C-C: [CH2]C(N)=O + [CH]=NCc1ccccc1 | 371
C-C: [CH2]N=CCC(N)=O + [c]1ccccc1 | 380
C-H: NC(=O)C[C]=NCc1ccccc1 + [H] | 406
C-N: [NH2] + O=[C]CC=NCc1ccccc1 | 422
C-H: NC(=O)CC=NCc1[c]cccc1 + [H] | 472
C-H: NC(=O)CC=NCc1c[c]ccc1 + [H] | 472
C-H: NC(=O)CC=NCc1cc[c]cc1 + [H] | 473
N-H: [NH]C(=O)CC=NCc1ccccc1 + [H] | 478

NC(=O)CN=CCC(=O)O

C-N: [CH2]C(N)=O + [N]=CCC(=O)O | 310
C-C: N[C]=O + [CH2]N=CCC(=O)O | 322
C-C: [CH2]C=NCC(N)=O + O=[C]O | 336
C-H: NC(=O)[CH]N=CCC(=O)O + [H] | 352
C-C: [CH]=NCC(N)=O + [CH2]C(=O)O | 363
C-H: NC(=O)CN=C[CH]C(=O)O + [H] | 364
C-H: NC(=O)CN=[C]CC(=O)O + [H] | 418
C-N: [NH2] + O=[C]CN=CCC(=O)O | 426
C-O: NC(=O)CN=CC[C]=O + [OH] | 459
O-H: NC(=O)CN=CCC([O])=O + [H] | 464
N-H: [NH]C(=O)CN=CCC(=O)O + [H] | 486

NC(=O)CN=CCC(F)(F)F

C-N: [CH2]C(N)=O + [N]=CCC(F)(F)F | 311
C-C: N[C]=O + [CH2]N=CCC(F)(F)F | 320
C-H: NC(=O)[CH]N=CCC(F)(F)F + [H] | 352
C-C: [CH2]C=NCC(N)=O + F[C](F)F | 367
C-C: [CH]=NCC(N)=O + [CH2]C(F)(F)F | 388
C-H: NC(=O)CN=C[CH]C(F)(F)F + [H] | 390
C-H: NC(=O)CN=[C]CC(F)(F)F + [H] | 413
C-N: [NH2] + O=[C]CN=CCC(F)(F)F | 427
N-H: [NH]C(=O)CN=CCC(F)(F)F + [H] | 486
C-F: NC(=O)CN=CC[C](F)F + [F] | 533

NC(=O)CN=CCC1CC1

C-N: [CH2]C(N)=O + [N]=CCC1CC1 | 307
C-C: N[C]=O + [CH2]N=CCC1CC1 | 325
C-H: NC(=O)[CH]N=CCC1CC1 + [H] | 352
C-H: NC(=O)CN=C[CH]C1CC1 + [H] | 354
C-C: [CH2]C=NCC(N)=O + [CH]1CC1 | 365
C-C: [CH]=NCC(N)=O + [CH2]C1CC1 | 372
C-H: NC(=O)CN=[C]CC1CC1 + [H] | 408
C-N: [NH2] + O=[C]CN=CCC1CC1 | 427
C-H: NC(=O)CN=CC[C]1CC1 + [H] | 447
C-H: NC(=O)CN=CCC1[CH]C1 + [H] | 455
N-H: [NH]C(=O)CN=CCC1CC1 + [H] | 486

NCC=NCC(F)(F)F

C-N: [NH2] + [CH2]C=NCC(F)(F)F | 316
C-N: [N]=CCN + [CH2]C(F)(F)F | 321
C-H: N[CH]C=NCC(F)(F)F + [H] | 332
C-C: [CH2]N + [CH]=NCC(F)(F)F | 355
C-C: [CH2]N=CCN + F[C](F)F | 369
C-H: NCC=N[CH]C(F)(F)F + [H] | 380
C-H: NC[C]=NCC(F)(F)F + [H] | 408
N-H: [NH]CC=NCC(F)(F)F + [H] | 421
C-F: NCC=NC[C](F)F + [F] | 534